Electron affinities of radicals (calculated, isolated molecules, 298.15 K, from a machine-learned potential, ±1.9 kJ/mol):

radical: anion | electron affinity (kJ/mol)
[NH]S(=O)(=O)C1CCC1: [NH-]S(=O)(=O)C1CCC1 | 308.9